**Effects of one substituent, computed (gas phase, 298.15 K, machine-learned potential, ±0.6 kcal/mol)**

Bond dissociation enthalpy:

substituent: molecule, product, bond dissociation enthalpy (kcal/mol)
vinyl: C=CCNS(=O)(=O)c1cccc(C(C)C)c1, C=C[CH]NS(=O)(=O)c1cccc(C(C)C)c1 + [H], 80.6
ethynyl: C#CCNS(=O)(=O)c1cccc(C(C)C)c1, C#C[CH]NS(=O)(=O)c1cccc(C(C)C)c1 + [H], 84.2
carboxy: CC(C)c1cccc(S(=O)(=O)NCC(=O)O)c1, CC(C)c1cccc(S(=O)(=O)N[CH]C(=O)O)c1 + [H], 85.6
carbamoyl: CC(C)c1cccc(S(=O)(=O)NCC(N)=O)c1, CC(C)c1cccc(S(=O)(=O)N[CH]C(N)=O)c1 + [H], 86.4
methoxycarbonyl: COC(=O)CNS(=O)(=O)c1cccc(C(C)C)c1, COC(=O)[CH]NS(=O)(=O)c1cccc(C(C)C)c1 + [H], 86.6
dimethylamino: CC(C)c1cccc(S(=O)(=O)NCN(C)C)c1, CC(C)c1cccc(S(=O)(=O)N[CH]N(C)C)c1 + [H], 91.7
mercapto: CC(C)c1cccc(S(=O)(=O)NCS)c1, CC(C)c1cccc(S(=O)(=O)N[CH]S)c1 + [H], 91.8
methylthio: CSCNS(=O)(=O)c1cccc(C(C)C)c1, CS[CH]NS(=O)(=O)c1cccc(C(C)C)c1 + [H], 92.5
methylsulfonyl: CC(C)c1cccc(S(=O)(=O)NCS(C)(=O)=O)c1, CC(C)c1cccc(S(=O)(=O)N[CH]S(C)(=O)=O)c1 + [H], 92.9
amino: CC(C)c1cccc(S(=O)(=O)NCN)c1, CC(C)c1cccc(S(=O)(=O)N[CH]N)c1 + [H], 93.0
cyclopropyl: CC(C)c1cccc(S(=O)(=O)NCC2CC2)c1, CC(C)c1cccc(S(=O)(=O)N[CH]C2CC2)c1 + [H], 93.5
aminomethyl: CC(C)c1cccc(S(=O)(=O)NCCN)c1, CC(C)c1cccc(S(=O)(=O)N[CH]CN)c1 + [H], 94.2
methyl: CCNS(=O)(=O)c1cccc(C(C)C)c1, C[CH]NS(=O)(=O)c1cccc(C(C)C)c1 + [H], 94.4
hydroxymethyl: CC(C)c1cccc(S(=O)(=O)NCCO)c1, CC(C)c1cccc(S(=O)(=O)N[CH]CO)c1 + [H], 94.4
ethyl: CCCNS(=O)(=O)c1cccc(C(C)C)c1, CC[CH]NS(=O)(=O)c1cccc(C(C)C)c1 + [H], 94.5
acetamido: CC(=O)NCNS(=O)(=O)c1cccc(C(C)C)c1, CC(=O)N[CH]NS(=O)(=O)c1cccc(C(C)C)c1 + [H], 94.9
bromo: CC(C)c1cccc(S(=O)(=O)NCBr)c1, CC(C)c1cccc(S(=O)(=O)N[CH]Br)c1 + [H], 95.1
trifluoromethyl: CC(C)c1cccc(S(=O)(=O)NCC(F)(F)F)c1, CC(C)c1cccc(S(=O)(=O)N[CH]C(F)(F)F)c1 + [H], 95.2
fluoro: CC(C)c1cccc(S(=O)(=O)NCF)c1, CC(C)c1cccc(S(=O)(=O)N[CH]F)c1 + [H], 100.0
acetoxy: CC(=O)OCNS(=O)(=O)c1cccc(C(C)C)c1, CC(=O)O[CH]NS(=O)(=O)c1cccc(C(C)C)c1 + [H], 100.2

substituent: molecule, product, bond dissociation enthalpy (kcal/mol)
methyl: C#CCC(C)OC(C)=O, C#CCC(C)OC([CH2])=O + [H], 98.5
H: C#CCCOC(C)=O, C#CCCOC([CH2])=O + [H], 98.5
aminomethyl: C#CCC(CN)OC(C)=O, C#CCC(CN)OC([CH2])=O + [H], 98.5
fluoro: C#CCC(F)OC(C)=O, C#CCC(F)OC([CH2])=O + [H], 98.6
4-chlorophenyl: C#CCC(OC(C)=O)c1ccc(Cl)cc1, C#CCC(OC([CH2])=O)c1ccc(Cl)cc1 + [H], 98.7
silyl: C#CCC([SiH3])OC(C)=O, C#CCC([SiH3])OC([CH2])=O + [H], 99.6

Deprotonation enthalpy:

substituent: molecule, product, deprotonation enthalpy (kcal/mol)
nitro: O=[N+]([O-])CCCCc1ccccc1, O=[N+]([O-])[CH-]CCCc1ccccc1, 353.0
formyl: O=CCCCCc1ccccc1, O=C[CH-]CCCc1ccccc1, 361.6
acetyl: CC(=O)CCCCc1ccccc1, CC(=O)[CH-]CCCc1ccccc1, 363.6
methylsulfonyl: CS(=O)(=O)CCCCc1ccccc1, CS(=O)(=O)[CH-]CCCc1ccccc1, 363.9
carboxy: O=C(O)CCCCc1ccccc1, O=C(O)[CH-]CCCc1ccccc1, 366.5
methoxycarbonyl: COC(=O)CCCCc1ccccc1, COC(=O)[CH-]CCCc1ccccc1, 368.3
cyano: N#CCCCCc1ccccc1, N#C[CH-]CCCc1ccccc1, 369.9
carbamoyl: NC(=O)CCCCc1ccccc1, NC(=O)[CH-]CCCc1ccccc1, 370.2